Computed proton affinities (isolated molecules, 298.15 K, ±0.5 kcal/mol):

C#CCC=CCC(=O)O:

ion formed	atom	proton affinity (kcal/mol)
C#CCC=CCC(O)=[OH+]	O	201.4
C#CCC=CCC(=O)[OH2+]	O	182.7

C#CC(C)CNC(C)=O:

ion formed	atom	proton affinity (kcal/mol)
C#CC(C)CNC(C)=[OH+]	O	216.1